# Calculated isomers (isolated molecules, 298.15 K)

## C11H17N3O2S (±1.1 kJ/mol)

{"isomer": "O=C[C@@]1(NCc2ccns2)CCC[C@H](NO)C1", "delta_h_relative_to_the_lowest_isomer_listed_kj_per_mol": 5.6}
{"isomer": "O=C[C@@]1(NCc2ccns2)CCC[C@@H](NO)C1", "delta_h_relative_to_the_lowest_isomer_listed_kj_per_mol": 0.0}

## C10H16OSi (±0.9 kJ/mol)

{"isomer": "C/C(=C/c1ccco1)[Si](C)(C)C", "delta_h_relative_to_the_lowest_isomer_listed_kj_per_mol": 4.5}
{"isomer": "C/C(=C\\c1ccco1)[Si](C)(C)C", "delta_h_relative_to_the_lowest_isomer_listed_kj_per_mol": 0.0}

## C3H6BrNS (±0.7 kJ/mol)

{"isomer": "CS[C@@H]1C[N@]1Br", "delta_h_relative_to_the_lowest_isomer_listed_kj_per_mol": 5.6}
{"isomer": "CS[C@@H]1C[N@@]1Br", "delta_h_relative_to_the_lowest_isomer_listed_kj_per_mol": 0.0}

## C4H3N3O4S (±2 kJ/mol)

{"isomer": "COC(=O)c1nsc([N+](=O)[O-])n1", "delta_h_relative_to_the_lowest_isomer_listed_kj_per_mol": 126.1}
{"isomer": "O=C(O)/C(=N/O)c1snnc1O", "delta_h_relative_to_the_lowest_isomer_listed_kj_per_mol": 0.0}

## C8H11NO2 (±0.9 kJ/mol)

{"isomer": "C=CC[C@@H]1NC(=O)[C@@H]1[C@H]1CO1", "delta_h_relative_to_the_lowest_isomer_listed_kj_per_mol": 5.7}
{"isomer": "C=CC[C@@H]1NC(=O)[C@H]1[C@@H]1CO1", "delta_h_relative_to_the_lowest_isomer_listed_kj_per_mol": 2.9}
{"isomer": "C=CC[C@@H]1NC(=O)[C@@H]1[C@@H]1CO1", "delta_h_relative_to_the_lowest_isomer_listed_kj_per_mol": 1.2}
{"isomer": "C=CC[C@@H]1NC(=O)[C@H]1[C@H]1CO1", "delta_h_relative_to_the_lowest_isomer_listed_kj_per_mol": 0.0}

## C9H18O (±0.8 kJ/mol)

{"isomer": "CC[C@@H](O)/C=C\\C(C)(C)C", "delta_h_relative_to_the_lowest_isomer_listed_kj_per_mol": 18.9}
{"isomer": "CC[C@@H](O)/C=C/C(C)(C)C", "delta_h_relative_to_the_lowest_isomer_listed_kj_per_mol": 0.0}

## C9H15F3OS (±3 kJ/mol)

{"isomer": "CC[C@@H]1[C@@H](OC)CC[C@@]1(S)C(F)(F)F", "delta_h_relative_to_the_lowest_isomer_listed_kj_per_mol": 39.1}
{"isomer": "C[C@@H]1CCC[C@@](C)(OC(F)(F)F)SC1", "delta_h_relative_to_the_lowest_isomer_listed_kj_per_mol": 0.0}

## C7H7N3 (±1.9 kJ/mol)

{"isomer": "C#Cc1cnc(CN)cn1", "delta_h_relative_to_the_lowest_isomer_listed_kj_per_mol": 156.2}
{"isomer": "Cc1c[nH]c2cnncc12", "delta_h_relative_to_the_lowest_isomer_listed_kj_per_mol": 32.3}
{"isomer": "CCc1cnc(C#N)cn1", "delta_h_relative_to_the_lowest_isomer_listed_kj_per_mol": 0.0}